# Reaction enthalpies from bond strengths, computed (isolated molecules, 298.15 K, bond dissociation enthalpies in kJ/mol, from a machine-learned potential, ±2 kJ/mol)

CN(C)CCCCCS(C)(=O)=O + S (hydrogen sulfide) -> CS(=O)(=O)CCS + CCCN(C)C; broken C-C in CN(C)CCCCCS(C)(=O)=O 371.8, S-H in S (hydrogen sulfide) 380.5; formed C-S in CS(=O)(=O)CCS 306.2, C-H in CCCN(C)C 423.5; ΔH 752.3 - 729.7 = 22.6 kJ/mol

CN(C)CCCCC[N+](=O)[O-] + [H][H] (hydrogen) -> CCCCC[N+](=O)[O-] + CNC (dimethylamine); broken C-N in CN(C)CCCCC[N+](=O)[O-] 335.1, H-H in [H][H] (hydrogen) 435.4; formed C-H in CCCCC[N+](=O)[O-] 426.7, N-H in CNC (dimethylamine) 392.6; ΔH 770.5 - 819.3 = -48.8 kJ/mol